**Calculated conformers (isolated molecules, atoms numbered as in the SMILES, hydrogens last, machine-learned potential, ±0.4 kJ/mol)**

**C=CC/C=C/S[C@@H](C=C)c1ccc(F)cc1**

{"conformer": "1", "shape": "C1-C2-C3-C4 -14°; C2-C3-C4-C5 112°; C4-C5-S6-C7 121°; C5-S6-C7-C8 170°; S6-C7-C8-C9 128°", "energy_above_the_lowest_kj_per_mol": 0.0}
{"conformer": "2", "shape": "C1-C2-C3-C4 -14°; C2-C3-C4-C5 113°; C4-C5-S6-C7 123°; C5-S6-C7-C8 -180°; S6-C7-C8-C9 -110°", "energy_above_the_lowest_kj_per_mol": 1.7}
{"conformer": "3", "shape": "C1-C2-C3-C4 117°; C2-C3-C4-C5 113°; C4-C5-S6-C7 -142°; C5-S6-C7-C8 60°; S6-C7-C8-C9 -113°", "energy_above_the_lowest_kj_per_mol": 5.5}
{"conformer": "4", "shape": "C1-C2-C3-C4 118°; C2-C3-C4-C5 119°; C4-C5-S6-C7 177°; C5-S6-C7-C8 171°; S6-C7-C8-C9 125°", "energy_above_the_lowest_kj_per_mol": 6.9}

**C=CC/C=C\S[C@@H](C=C)c1ccc(F)cc1**

{"conformer": "1", "shape": "C1-C2-C3-C4 15°; C2-C3-C4-C5 -118°; C4-C5-S6-C7 136°; C5-S6-C7-C8 173°; S6-C7-C8-C9 125°", "energy_above_the_lowest_kj_per_mol": 0.0}
{"conformer": "2", "shape": "C1-C2-C3-C4 117°; C2-C3-C4-C5 97°; C4-C5-S6-C7 154°; C5-S6-C7-C8 62°; S6-C7-C8-C9 -114°", "energy_above_the_lowest_kj_per_mol": 0.9}
{"conformer": "3", "shape": "C1-C2-C3-C4 119°; C2-C3-C4-C5 101°; C4-C5-S6-C7 142°; C5-S6-C7-C8 171°; S6-C7-C8-C9 126°", "energy_above_the_lowest_kj_per_mol": 2.4}
{"conformer": "4", "shape": "C1-C2-C3-C4 -117°; C2-C3-C4-C5 -106°; C4-C5-S6-C7 -179°; C5-S6-C7-C8 61°; S6-C7-C8-C9 -117°", "energy_above_the_lowest_kj_per_mol": 2.6}
{"conformer": "5", "shape": "C1-C2-C3-C4 118°; C2-C3-C4-C5 110°; C4-C5-S6-C7 -180°; C5-S6-C7-C8 172°; S6-C7-C8-C9 126°", "energy_above_the_lowest_kj_per_mol": 3.2}

**C=CC[Si](C)(C)c1c(F)cc([N+](=O)[O-])cc1Cl**

{"conformer": "1", "shape": "C1-C2-C3-Si4 -99°; C2-C3-Si4-C5 76°; C3-Si4-C7-C8 122°; C10-C11-N12-O13 0°", "energy_above_the_lowest_kj_per_mol": 0.0}
{"conformer": "2", "shape": "C1-C2-C3-Si4 104°; C2-C3-Si4-C5 65°; C3-Si4-C7-C8 118°; C10-C11-N12-O13 -180°", "energy_above_the_lowest_kj_per_mol": 0.1}
{"conformer": "3", "shape": "C1-C2-C3-Si4 100°; C2-C3-Si4-C5 -69°; C3-Si4-C7-C8 116°; C10-C11-N12-O13 -180°", "energy_above_the_lowest_kj_per_mol": 2.0}
{"conformer": "4", "shape": "C1-C2-C3-Si4 102°; C2-C3-Si4-C5 -65°; C3-Si4-C7-C8 1°; C10-C11-N12-O13 0°", "energy_above_the_lowest_kj_per_mol": 2.7}
{"conformer": "5", "shape": "C1-C2-C3-Si4 106°; C2-C3-Si4-C5 69°; C3-Si4-C7-C8 -57°; C10-C11-N12-O13 0°", "energy_above_the_lowest_kj_per_mol": 2.7}

**NC(=O)CC(=O)C(=O)C[N+](=O)[O-]**

{"conformer": "1", "shape": "H13-N1-C2-O3 4°; N1-C2-C4-C5 175°; C2-C4-C5-O6 118°; C4-C5-C7-O8 -33°; C5-C7-C9-N10 173°", "energy_above_the_lowest_kj_per_mol": 0.0}
{"conformer": "2", "shape": "H13-N1-C2-O3 -170°; N1-C2-C4-C5 -27°; C2-C4-C5-O6 21°; C4-C5-C7-O8 28°; C5-C7-C9-N10 56°; hydrogen bond N1-H···O6 2.02 Å", "energy_above_the_lowest_kj_per_mol": 2.2}
{"conformer": "3", "shape": "H13-N1-C2-O3 5°; N1-C2-C4-C5 163°; C2-C4-C5-O6 113°; C4-C5-C7-O8 -3°; C5-C7-C9-N10 67°", "energy_above_the_lowest_kj_per_mol": 3.3}

18
NC(=O)CC(=O)C(=O)C[N+](=O)[O-] conformer 1, 0.0 kJ/mol
N 2.5528 0.8399 1.7798
C 1.3770 0.8231 1.1179
O 0.3011 0.6661 1.6691
C 1.4473 1.0423 -0.3827
C 0.0462 0.8602 -0.9048
O -0.6019 1.7140 -1.4569
C -0.5373 -0.5391 -0.7090
O 0.1741 -1.5091 -0.7412
C -2.0364 -0.5777 -0.5260
N -2.4907 -1.9885 -0.5122
O -2.6058 -2.5277 0.5748
O -2.6882 -2.5101 -1.5977
H 2.5449 0.6559 2.7667
H 3.4282 0.8804 1.2954
H 1.7923 2.0478 -0.6134
H 2.1119 0.3093 -0.8418
H -2.5284 -0.0645 -1.3468
H -2.2870 -0.1226 0.4290

18
NC(=O)CC(=O)C(=O)C[N+](=O)[O-] conformer 2, 2.2 kJ/mol
N -2.0113 -0.5567 2.1478
C -1.2688 -1.6075 1.7359
O -1.4242 -2.7423 2.1383
C -0.1336 -1.3098 0.7645
C -0.2278 -0.1221 -0.1410
O -0.9247 0.8590 0.0107
C 0.6425 -0.1659 -1.4033
O 0.9549 -1.2048 -1.9245
C 0.9904 1.1820 -2.0027
N 1.6549 2.0253 -0.9670
O 2.1210 1.4312 -0.0013
O 1.7154 3.2201 -1.1664
H -1.9444 0.3284 1.6765
H -2.7824 -0.7522 2.7600
H 0.0453 -2.2023 0.1690
H 0.7756 -1.1592 1.3574
H 1.7037 1.0530 -2.8110
H 0.1135 1.7238 -2.3428

18
NC(=O)CC(=O)C(=O)C[N+](=O)[O-] conformer 3, 3.3 kJ/mol
N -3.3683 0.2122 0.1526
C -2.1127 -0.0624 0.5747
O -1.6762 0.2975 1.6510
C -1.2717 -0.9087 -0.3661
C 0.1680 -0.7631 0.0457
O 0.8444 -1.6460 0.5108
C 0.7748 0.6285 -0.1378
O 0.1471 1.5254 -0.6394
C 2.1934 0.7972 0.3651
N 3.1164 -0.0258 -0.4732
O 4.2139 -0.2731 -0.0161
O 2.7054 -0.3562 -1.5767
H -3.9386 0.8052 0.7277
H -3.6606 0.0152 -0.7844
H -1.3994 -0.5858 -1.3995
H -1.5552 -1.9550 -0.2722
H 2.3144 0.4643 1.3907
H 2.5050 1.8306 0.2471